Conformers, computed (gas phase, atoms numbered as in the SMILES, hydrogens last, machine-learned potential, ±0.1 kcal/mol)

**O=C(c1ccnnc1)[C@@H]1CC[C@H]2NCSC[C@@H]21**

{"conformer": "1", "shape": "O1-C2-C3-C4 -1°; O1-C2-C9-C10 29°; C11 on C12 equatorial; C9 on C17 equatorial", "relative_energy_kcal_per_mol": 0.00}
{"conformer": "2", "shape": "O1-C2-C3-C4 178°; O1-C2-C9-C10 30°; C11 on C12 equatorial; C9 on C17 equatorial", "relative_energy_kcal_per_mol": 0.50}
{"conformer": "3", "shape": "O1-C2-C3-C4 10°; O1-C2-C9-C10 96°; C11 on C12 equatorial; C9 on C17 equatorial", "relative_energy_kcal_per_mol": 0.86}
{"conformer": "4", "shape": "O1-C2-C3-C4 -172°; O1-C2-C9-C10 95°; C11 on C12 equatorial; C9 on C17 equatorial", "relative_energy_kcal_per_mol": 1.41}
{"conformer": "5", "shape": "O1-C2-C3-C4 -1°; O1-C2-C9-C10 29°; C11 on C12 equatorial; C9 on C17 equatorial", "relative_energy_kcal_per_mol": 2.44}

**O=C(c1ccnnc1)[C@@H]1CC[C@H]2NCSC[C@H]21**

{"conformer": "1", "shape": "O1-C2-C3-C4 -5°; O1-C2-C9-C10 111°; C11 on C12 equatorial; C9 on C17 axial", "relative_energy_kcal_per_mol": 0.00}
{"conformer": "2", "shape": "O1-C2-C3-C4 172°; O1-C2-C9-C10 111°; C11 on C12 equatorial; C9 on C17 axial", "relative_energy_kcal_per_mol": 0.28}
{"conformer": "3", "shape": "O1-C2-C3-C4 -6°; O1-C2-C9-C10 18°; C11 on C12 axial; C9 on C17 equatorial", "relative_energy_kcal_per_mol": 1.08}
{"conformer": "4", "shape": "O1-C2-C3-C4 4°; O1-C2-C9-C10 104°; C11 on C12 axial; C9 on C17 equatorial", "relative_energy_kcal_per_mol": 1.35}
{"conformer": "5", "shape": "O1-C2-C3-C4 173°; O1-C2-C9-C10 19°; C11 on C12 axial; C9 on C17 equatorial", "relative_energy_kcal_per_mol": 1.55}

**CC(=O)O[C@@H](N)CC(=O)O**

{"conformer": "1", "shape": "C1-C2-O4-C5 178°; C2-O4-C5-N6 74°; O4-C5-N6-H15 57°; O4-C5-C7-C8 65°; C5-C7-C8-O9 25°", "relative_energy_kcal_per_mol": 0.00}
{"conformer": "2", "shape": "C1-C2-O4-C5 -177°; C2-O4-C5-N6 156°; O4-C5-N6-H15 59°; O4-C5-C7-C8 -64°; C5-C7-C8-O9 -14°; hydrogen bond N6-H···O9 2.18 Å", "relative_energy_kcal_per_mol": 0.68}
{"conformer": "3", "shape": "C1-C2-O4-C5 178°; C2-O4-C5-N6 160°; O4-C5-N6-H15 63°; O4-C5-C7-C8 -46°; C5-C7-C8-O9 112°", "relative_energy_kcal_per_mol": 1.75}
{"conformer": "4", "shape": "C1-C2-O4-C5 -178°; C2-O4-C5-N6 159°; O4-C5-N6-H15 59°; O4-C5-C7-C8 -178°; C5-C7-C8-O9 127°", "relative_energy_kcal_per_mol": 1.95}
{"conformer": "5", "shape": "C1-C2-O4-C5 -178°; C2-O4-C5-N6 -59°; O4-C5-N6-H15 -64°; O4-C5-C7-C8 164°; C5-C7-C8-O9 -142°; hydrogen bond N6-H···O3 2.20 Å; hydrogen bond O10-H···N6 1.86 Å", "relative_energy_kcal_per_mol": 2.08}

**C#Cc1cc(C)c2c(C#C[C@@H]3CC[C@@H]4CSCN[C@@H]43)coc2c1**

{"conformer": "1", "shape": "C13 on C14 axial; C11 on C19 equatorial", "relative_energy_kcal_per_mol": 0.00}
{"conformer": "2", "shape": "differs in other angles", "relative_energy_kcal_per_mol": 0.86}
{"conformer": "3", "shape": "differs in other angles", "relative_energy_kcal_per_mol": 3.77}
{"conformer": "4", "shape": "differs in other angles", "relative_energy_kcal_per_mol": 3.85}
{"conformer": "5", "shape": "differs in other angles", "relative_energy_kcal_per_mol": 6.60}